## Geometry, calculated (gas phase, Å, at the energy minimum)

24
C8H9N3O4
H -0.144 0.144 2.203
C 0.773 1.971 -1.080
O 0.597 4.717 1.159
O -2.354 -3.431 1.222
C -1.409 -1.834 -0.177
C 0.285 -0.073 0.109
H 1.032 2.506 -1.980
N 0.889 -2.223 -0.884
C 0.109 0.658 1.285
O 1.042 4.662 -0.961
H 1.866 -2.175 -0.624
C 0.590 2.668 0.103
H 0.765 0.017 -1.973
H 0.635 -3.198 -0.972
H 0.257 -1.924 1.144
C 0.618 0.591 -1.070
H 0.133 2.620 2.191
N 0.756 4.128 0.100
H -1.604 -1.716 -1.239
O -1.364 -4.123 -0.580
N -1.750 -3.243 0.180
C 0.260 2.037 1.292
C 0.068 -1.571 0.122
H -2.052 -1.207 0.429
SMILES: N[C@H](C[N+](=O)[O-])c1ccc([N+](=O)[O-])cc1

16
C3H8F3NSi
H 0.579 -0.507 3.364
H 0.091 1.635 2.422
Si -0.112 0.187 2.257
C -0.345 -0.156 -0.532
C 0.593 -0.445 0.632
H -1.347 1.460 -1.293
H 0.778 -1.517 0.707
N -0.705 1.248 -0.542
H 1.561 0.029 0.450
H -1.261 -0.739 -0.416
F 1.395 0.037 -2.135
F 0.535 -1.921 -1.845
F -0.584 -0.391 -2.871
C 0.258 -0.613 -1.851
H -1.552 -0.130 2.322
H 0.118 1.823 -0.670
SMILES: N[C@H](C[SiH3])C(F)(F)F